# Conformers, calculated (isolated molecules, atoms numbered as in the SMILES, hydrogens last, ±0.1 kcal/mol)

## O=[N+]([O-])c1cnc2c(n1)[C@H]1COCC[C@H]1CC2

conformer: shape | ΔE (kcal/mol)
1: O1-N2-C4-C5 180°; C8 on C10 equatorial; C16 on C15 axial | 0.00
2: O1-N2-C4-C5 8°; C8 on C10 axial; C16 on C15 equatorial | 3.44
3: O1-N2-C4-C5 -4° | 4.29
4: O1-N2-C4-C5 0° | 4.35
5: O1-N2-C4-C5 -1° | 5.04

## O=[N+]([O-])c1cnc2c(n1)[C@H]1COCC[C@@H]1CC2

1: O1-N2-C4-C5 176°; C8 on C10 equatorial; C16 on C15 equatorial | 0.00
2: O1-N2-C4-C5 0° | 5.14

## N#C/C=C(/O)CCF

1: C3-C4-O5-H10 169°; C3-C4-C6-C7 -123°; C4-C6-C7-F8 -65° | 0.00
2: C3-C4-O5-H10 2°; C3-C4-C6-C7 -122°; C4-C6-C7-F8 62° | 1.91
3: C3-C4-O5-H10 -174°; C3-C4-C6-C7 -99°; C4-C6-C7-F8 -172° | 3.60
4: C3-C4-O5-H10 -176°; C3-C4-C6-C7 -116°; C4-C6-C7-F8 62° | 4.16
5: C3-C4-O5-H10 -180°; C3-C4-C6-C7 0°; C4-C6-C7-F8 179° | 5.21

## N#C/C=C(\O)CCF

1: C3-C4-O5-H10 1°; C3-C4-C6-C7 -116°; C4-C6-C7-F8 66° | 0.00
2: C3-C4-O5-H10 -2°; C3-C4-C6-C7 -11°; C4-C6-C7-F8 68° | 0.55
3: C3-C4-O5-H10 0°; C3-C4-C6-C7 0°; C4-C6-C7-F8 -180° | 1.44
4: C3-C4-O5-H10 1°; C3-C4-C6-C7 -102°; C4-C6-C7-F8 -68° | 2.00
5: C3-C4-O5-H10 -178°; C3-C4-C6-C7 8°; C4-C6-C7-F8 -69° | 5.37

## COC(=O)c1nccc(C(C)=O)n1

1: C1-O2-C3-O4 0°; O2-C3-C5-N6 0°; C8-C9-C10-C11 -179° | 0.00
2: C1-O2-C3-O4 1°; O2-C3-C5-N6 -153°; C8-C9-C10-C11 180° | 0.28
3: C1-O2-C3-O4 0°; O2-C3-C5-N6 180°; C8-C9-C10-C11 180° | 0.31
4: C1-O2-C3-O4 0°; O2-C3-C5-N6 -180°; C8-C9-C10-C11 0° | 6.28
5: C1-O2-C3-O4 0°; O2-C3-C5-N6 3°; C8-C9-C10-C11 14° | 6.78

## CC(=O)Nc1cccc(Br)n1

1: C1-C2-N4-C5 -179°; C2-N4-C5-C6 -1° | 0.00
2: C1-C2-N4-C5 1°; C2-N4-C5-C6 180° | 3.69
3: C1-C2-N4-C5 -1°; C2-N4-C5-C6 1° | 5.11